Reaction enthalpies from bond strengths (computed, gas phase, 298.15 K, bond dissociation enthalpies in kJ/mol, ±2 kJ/mol)

NC(S)C(=O)NCC=O + hydrogen peroxide (OO) -> formic acid (O=CO) + NC(S)C(=O)NCO: ΔH -312 kJ/mol
  broken: C-C in NC(S)C(=O)NCC=O 321, O-O in hydrogen peroxide (OO) 210
  formed: C-O in formic acid (O=CO) 457, C-O in NC(S)C(=O)NCO 386

NCC(=O)NCCCl + chlorine (ClCl) -> dichloromethane (ClCCl) + NCC(=O)NCCl: ΔH -68 kJ/mol
  broken: C-C in NCC(=O)NCCCl 346, Cl-Cl in chlorine (ClCl) 242
  formed: C-Cl in dichloromethane (ClCCl) 330, C-Cl in NCC(=O)NCCl 326

NCC(=O)NCCl + hydrogen fluoride (F) -> O=C(CF)NCCl + ammonia (N): ΔH 22 kJ/mol
  broken: C-N in NCC(=O)NCCl 360, F-H in hydrogen fluoride (F) 570
  formed: C-F in O=C(CF)NCCl 459, N-H in ammonia (N) 449